Electron affinities of radicals (calculated, isolated molecules, 298.15 K, ±2 kJ/mol)

radical: anion | electron affinity (kJ/mol)
CSc1cccc(C[NH])n1: CSc1cccc(C[NH-])n1 | 112
[NH]c1ccccc1C1CC1: [NH-]c1ccccc1C1CC1 | 157
O=[N+]([O-])c1ccc(N2C=C[N]C=C2)cc1: O=[N+]([O-])c1ccc(N2C=C[N-]C=C2)cc1 | 181
[NH]C(=O)c1cccc(C(=O)NCF)c1: [NH-]C(=O)c1cccc(C(=O)NCF)c1 | 333
NC(=O)c1cccc(C(=O)[N]CF)c1: NC(=O)c1cccc(C(=O)[N-]CF)c1 | 344